Electron affinities of radicals, computed (gas phase, 298.15 K, ±0.02 eV)

radical: anion, electron affinity (eV)
[O]CCCCC(F)(F)F: [O-]CCCCC(F)(F)F, 2.232
CC(=O)N[C]1CC([N+](=O)[O-])OC1=O: CC(=O)N[C-]1CC([N+](=O)[O-])OC1=O, 2.272
[CH2]C(=O)NC1CC([N+](=O)[O-])OC1=O: [CH2-]C(=O)NC1CC([N+](=O)[O-])OC1=O, 2.316
CC(=O)[N]C1CC([N+](=O)[O-])OC1=O: CC(=O)[N-]C1CC([N+](=O)[O-])OC1=O, 3.584